Bonds broken and formed, computed (gas phase, 298.15 K, bond dissociation enthalpies in kJ/mol, ±1.8 kJ/mol):

O=C(O)C1CS1 + C → COC(=O)C1CS1 + [H][H]: ΔH 92.7 kJ/mol
  broken: O-H in O=C(O)C1CS1 460.8, C-H in C 438.0
  formed: O-C in COC(=O)C1CS1 370.7, H-H in [H][H] 435.4

O=[N+]([O-])C1CS1 + Cl → ClC1CS1 + O=[NH+][O-]: ΔH 37.2 kJ/mol
  broken: C-N in O=[N+]([O-])C1CS1 249.1, Cl-H in Cl 431.1
  formed: C-Cl in ClC1CS1 348.5, N-H in O=[NH+][O-] 294.5

OC1CS1 + Cl → OC1SC1Cl + [H][H]: ΔH 67.4 kJ/mol
  broken: C-H in OC1CS1 409.2, Cl-H in Cl 431.1
  formed: C-Cl in OC1SC1Cl 337.5, H-H in [H][H] 435.4

c1ccc(C2CS2)cc1 + Cl → ClC1CS1 + c1ccccc1: ΔH 47.4 kJ/mol
  broken: C-C in c1ccc(C2CS2)cc1 435.8, Cl-H in Cl 431.1
  formed: C-Cl in ClC1CS1 348.5, C-H in c1ccccc1 471.0